**Conformers, calculated (gas phase, atoms numbered as in the SMILES, hydrogens last, from a machine-learned potential, ±0.1 kcal/mol)**

C=C(O)/C=C\c1ccccc1

conformer,shape,relative energy (kcal/mol)
1,C1-C2-O3-H14 180°; C1-C2-C4-C5 -170°; C4-C5-C6-C7 48°,0.00
2,C1-C2-O3-H14 2°; C1-C2-C4-C5 175°; C4-C5-C6-C7 138°,1.79
3,C1-C2-O3-H14 -1°; C1-C2-C4-C5 -38°; C4-C5-C6-C7 137°,2.07
4,C1-C2-O3-H14 -172°; C1-C2-C4-C5 51°; C4-C5-C6-C7 39°,3.02

O=C(OCc1ccccc1)c1ccccc1

conformer,shape,relative energy (kcal/mol)
1,O1-C2-O3-C4 -3°; C2-O3-C4-C5 -85°; O3-C4-C5-C6 97°; O1-C2-C11-C12 0°,0.00
2,O1-C2-O3-C4 -4°; C2-O3-C4-C5 -85°; O3-C4-C5-C6 100°; O1-C2-C11-C12 -5°,0.03
3,O1-C2-O3-C4 1°; C2-O3-C4-C5 83°; O3-C4-C5-C6 -104°; O1-C2-C11-C12 -3°,0.07
4,O1-C2-O3-C4 0°; C2-O3-C4-C5 -180°; O3-C4-C5-C6 -89°; O1-C2-C11-C12 0°,0.38
5,O1-C2-O3-C4 0°; C2-O3-C4-C5 177°; O3-C4-C5-C6 -55°; O1-C2-C11-C12 178°,0.48

c1cc([C@@H]2COCO2)ccn1

conformer,shape,relative energy (kcal/mol)
1,C2-C3-C4-C5 91°,0.00
2,C2-C3-C4-C5 -154°,1.47

COc1ccc([C@@H]2CCC=C2F)cc1

conformer,shape,relative energy (kcal/mol)
1,C1-O2-C3-C4 179°; C5-C6-C7-C8 71°,0.00
2,C1-O2-C3-C4 -179°; C5-C6-C7-C8 -105°,0.09
3,C1-O2-C3-C4 0°; C5-C6-C7-C8 -110°,0.11
4,C1-O2-C3-C4 179°; C5-C6-C7-C8 -121°,0.31

CSc1nc2ccc(C(=O)O)cc2[nH]1

conformer,shape,relative energy (kcal/mol)
1,C1-S2-C3-N4 0°; C7-C8-C9-O10 179°; C8-C9-O11-H20 180°,0.00
2,C1-S2-C3-N4 1°; C7-C8-C9-O10 -1°; C8-C9-O11-H20 180°,0.19
3,C1-S2-C3-N4 -3°; C7-C8-C9-O10 161°; C8-C9-O11-H20 -7°,5.73
4,C1-S2-C3-N4 1°; C7-C8-C9-O10 -23°; C8-C9-O11-H20 -10°,6.82

Cc1ncccc1C(N)=O

conformer,shape,relative energy (kcal/mol)
1,C6-C7-C8-N9 38°; C7-C8-N9-H17 174°,0.00
2,C6-C7-C8-N9 146°; C7-C8-N9-H17 -171°,0.53